**Tautomeric equilibria (computed, isolated molecules, 298.15 K, ±0.4 kcal/mol)**

tautomer A,tautomer B,ΔH (A to B) (kcal/mol),ΔG (A to B) (kcal/mol),B at equilibrium (%)
CC(=O)CC=CC=CN,C=C(O)CC=CC=CN,11.6,11.2,<1
CC(=O)CC=CC=CN,C=C(O)C=CCC=CN,13.7,13.5,<1
CC(=O)CC=CC=CN,CC(=O)C=CCCC=N,1.6,0.8,21
CC(=O)CC=CC=CN,CC(O)=CC=CC=CN,5.7,4.9,<1
C=CCS(=O)(=O)NCC(=O)OC,C=CCS(=O)(=O)NC=C(O)OC,23.3,23.3,<1
CC1CCN(C(C)C)C(=O)C1,CC1C=C(O)N(C(C)C)CC1,24.4,24.5,<1